Enthalpies of isomers, calculated (gas phase, 298.15 K)

C7H8N2O2 (±0.9 kJ/mol)

isomer	relative enthalpy (kJ/mol)
CC[C@H]1C(=O)NC(=O)[C@H]1C#N	2.4
CC[C@H]1C(=O)NC(=O)[C@@H]1C#N	0.0

C9H10F3NO2 (±1 kJ/mol)

isomer	relative enthalpy (kJ/mol)
CN(/C=C\OC(F)(F)F)Cc1ccco1	5.0
CN(/C=C/OC(F)(F)F)Cc1ccco1	0.0

C5H6ClF3O (±0.8 kJ/mol)

isomer	relative enthalpy (kJ/mol)
FC(F)(F)C[C@H](Cl)[C@@H]1CO1	0.5
FC(F)(F)C[C@H](Cl)[C@H]1CO1	0.0

C12H14O2 (±1 kJ/mol)

isomer	relative enthalpy (kJ/mol)
CO/C=C\C=C/c1ccc(OC)cc1	13.8
CO/C=C/C=C\c1ccc(OC)cc1	7.1
CO/C=C\C=C\c1ccc(OC)cc1	4.1
CO/C=C/C=C/c1ccc(OC)cc1	0.0

C9H10O3 (±2 kJ/mol)

isomer	relative enthalpy (kJ/mol)
C#CC/C=C/[C@H](C=O)CC(=O)O	199.3
CC(=O)OC/C=C/c1ccco1	85.9
O=C[C@@H]1C=C[C@H](CC(=O)O)C=C1	61.1
COc1ccc(COC=O)cc1	48.9
COC(=O)c1ccc(OC)cc1	20.4
COC(=O)[C@H](O)c1ccccc1	0.0

C10H13N (±0.9 kJ/mol)

isomer	relative enthalpy (kJ/mol)
CC#C[C@@H]1C=C[C@@H](CN)C=C1	2.1
CC#C[C@@H]1C=C[C@H](CN)C=C1	0.0

C8H11N (±0.8 kJ/mol)

isomer	relative enthalpy (kJ/mol)
C=C(C)[C@H]1N[C@H]1C#CC	3.8
C=C(C)[C@H]1N[C@@H]1C#CC	0.0

C6H8O2 (±0.8 kJ/mol)

isomer	relative enthalpy (kJ/mol)
C=C/C=C\[C@H](O)C=O	5.8
C=C/C=C/[C@H](O)C=O	0.0